## Proton affinities, calculated (gas phase, 298.15 K, machine-learned potential, ±0.5 kcal/mol)

### CSC=CC=N

ion formed: atom | proton affinity (kcal/mol)
CSC=CC=[NH2+]: N | 231.0
C[SH+]C=CC=N: S | 192.5

### COC1CCC=CC1C1CO1

C[OH+]C1CCC=CC1C1CO1: O | 213.0
COC1CCC=CC1C1C[OH+]1: O | 210.6